**Computed reaction thermochemistry (isolated molecules, 298.15 K, machine-learned potential, ±3 kJ/mol)**

reaction	type	heat of reaction (kJ/mol)
CS(=O)(=O)COCC=O + chlorine (ClCl) -> CS(=O)(=O)C(Cl)OCC=O + hydrogen chloride (Cl)	chlorination of a saturated carbon	-114.1
CS(=O)(=O)COCC=O + hydrogen cyanide (C#N) -> CS(=O)(=O)COCC(O)C#N	addition of hydrogen cyanide to the carbonyl group	-65.1
CS(=O)(=O)COCC=O + methanol (CO) -> COC(O)COCS(C)(=O)=O	addition of methanol to the carbonyl group	-65.9
CS(=O)(=O)COCC=O + methane (C) -> formaldehyde (C=O) + CCOCS(C)(=O)=O	exchange of groups with methane	30.7
CS(=O)(=O)COCCN + methane (C) -> ethylamine (CCN) + COCS(C)(=O)=O	exchange of groups with methane	28.4
CS(=O)(=O)COCCN + chlorine (ClCl) -> CS(=O)(=O)C(Cl)OCCN + hydrogen chloride (Cl)	chlorination of a saturated carbon	-120.9
CS(=O)(=O)COCCN + methane (C) -> CCOCS(C)(=O)=O + methylamine (CN)	exchange of groups with methane	21.9
CS(=O)(=O)COCCN + chlorine (ClCl) -> NCCOCS(=O)(=O)CCl + hydrogen chloride (Cl)	chlorination of a saturated carbon	-92.8
CS(=O)(=O)COCCO -> C=COCS(C)(=O)=O + water (O)	loss of water	39.3
CS(=O)(=O)COCCO -> CS(=O)(=O)COCC=O + hydrogen ([H][H])	loss of hydrogen from the alcohol	89.0
CS(=O)(=O)COCCO + methane (C) -> ethanol (CCO) + COCS(C)(=O)=O	exchange of groups with methane	30.6
CS(=O)(=O)COCCO + chlorine (ClCl) -> CS(=O)(=O)C(Cl)OCCO + hydrogen chloride (Cl)	chlorination of a saturated carbon	-117.2
CS(=O)(=O)COCCl + water (O) -> CS(=O)(=O)COCO + hydrogen chloride (Cl)	exchange of chlorine for hydroxyl	-7.8
CS(=O)(=O)COCCl + chlorine (ClCl) -> O=S(=O)(CCl)COCCl + hydrogen chloride (Cl)	chlorination of a saturated carbon	-85.1
CS(=O)(=O)COCCl + chlorine (ClCl) -> CS(=O)(=O)C(Cl)OCCl + hydrogen chloride (Cl)	chlorination of a saturated carbon	-107.9
CS(=O)(=O)COCS + chlorine (ClCl) -> CS(=O)(=O)C(Cl)OCS + hydrogen chloride (Cl)	chlorination of a saturated carbon	-111.3
CS(=O)(=O)COCS + chlorine (ClCl) -> O=S(=O)(CCl)COCS + hydrogen chloride (Cl)	chlorination of a saturated carbon	-93.1
CS(=O)COCS + chlorine (ClCl) -> CS(=O)COC(S)Cl + hydrogen chloride (Cl)	chlorination of a saturated carbon	-114.2
CS(=O)COCS + chlorine (ClCl) -> O=S(CCl)COCS + hydrogen chloride (Cl)	chlorination of a saturated carbon	-104.8